**Reaction energies, computed (isolated molecules, 298.15 K, ±0.6 kcal/mol)**

reaction: type | heat of reaction (kcal/mol)
[O-][N+]#CC1CC1 + chlorine, ClCl ⇌ [O-][N+]#CC1(Cl)CC1 + hydrogen chloride, Cl: chlorination of a saturated carbon | -24.5
[O-][N+]#CC1CC1 + chlorine, ClCl ⇌ [O-][N+]#CC1CC1Cl + hydrogen chloride, Cl: chlorination of a saturated carbon | -26.4
[O-][N+]#CC1CC1 + methane, C ⇌ C#[N+][O-] + methylcyclopropane, CC1CC1: exchange of groups with methane | 7.0
[O-][N+]#CC1CC1 + hydrogen, [H][H] ⇌ CC(C)C#[N+][O-]: opening of the three-membered ring with hydrogen | -37.8
NNC1CNC(NO)N1 + chlorine, ClCl ⇌ NNC1CNC(Cl)(NO)N1 + hydrogen chloride, Cl: chlorination of a saturated carbon | -37.1
NNC1CNC(NO)N1 + chlorine, ClCl ⇌ NNC1NC(NO)NC1Cl + hydrogen chloride, Cl: chlorination of a saturated carbon | -34.1
CN(C)c1nc(O)co1 + chlorine, ClCl ⇌ CN(C)c1nc(O)c(Cl)o1 + hydrogen chloride, Cl: chlorination of the aromatic ring | -24.6
CN(C)c1nc(O)co1 + chlorine, ClCl ⇌ CN(CCl)c1nc(O)co1 + hydrogen chloride, Cl: chlorination of a saturated carbon | -31.3
CN(C)c1nc(O)co1 + nitric acid, O[N+](=O)[O-] ⇌ CN(C)c1nc(O)c([N+](=O)[O-])o1 + water, O: nitration of the aromatic ring with nitric acid | -32.4
CCOc1conn1 + methane, C ⇌ ethane, CC + COc1conn1: exchange of groups with methane | 6.0
CCOc1conn1 + chlorine, ClCl ⇌ CC(Cl)Oc1conn1 + hydrogen chloride, Cl: chlorination of a saturated carbon | -31.8
CCOc1conn1 + chlorine, ClCl ⇌ CCOc1nnoc1Cl + hydrogen chloride, Cl: chlorination of the aromatic ring | -23.9
CCOc1conn1 + nitric acid, O[N+](=O)[O-] ⇌ CCOc1nnoc1[N+](=O)[O-] + water, O: nitration of the aromatic ring with nitric acid | -18.2
C=CCOC(Cl)C=C + chlorine, ClCl ⇌ C=CC(Cl)OC(Cl)C=C + hydrogen chloride, Cl: chlorination of a saturated carbon | -31.8
C=CCOC(Cl)C=C + hydrogen chloride, Cl ⇌ C=CCOC(Cl)CCCl: addition of hydrogen chloride to the C=C bond | -16.8
C=CCOC(Cl)C=C + 1,3-butadiene, C=CC=C ⇌ C=CC(Cl)OCC1CC=CCC1: Diels-Alder reaction with 1,3-butadiene | -40.8
C=CCOC(Cl)C=C + methane, C ⇌ propene, C=CC + C=CC(Cl)OC: exchange of groups with methane | 4.4
C1Cc2nonc2N1 + chlorine, ClCl ⇌ ClC1Cc2nonc2N1 + hydrogen chloride, Cl: chlorination of a saturated carbon | -31.9
C1Cc2nonc2N1 + chlorine, ClCl ⇌ ClC1CNc2nonc21 + hydrogen chloride, Cl: chlorination of a saturated carbon | -25.7
C=COCC(N)=O + hydrogen, [H][H] ⇌ CCOCC(N)=O: hydrogenation of the C=C bond | -27.6
C=COCC(N)=O + water, O ⇌ NC(=O)COCCO: addition of water to the C=C bond | -5.8
C=COCC(N)=O + hydrogen chloride, Cl ⇌ NC(=O)COCCCl: addition of hydrogen chloride to the C=C bond | -11.1
C=COCC(N)=O + hydrogen bromide, Br ⇌ NC(=O)COCCBr: addition of hydrogen bromide to the C=C bond | -13.4
O=CC1C=C(F)C1 + water, O ⇌ O=CC1CC(F)C1O: addition of water to the C=C bond | -16.6
O=CC1C=C(F)C1 + chlorine, ClCl ⇌ O=CC1(Cl)C=C(F)C1 + hydrogen chloride, Cl: chlorination of a saturated carbon | -30.0
O=CC1C=C(F)C1 + hydrogen, [H][H] ⇌ OCC1C=C(F)C1: hydrogenation of the C=O bond | -18.7
O=CC1C=C(F)C1 + methanol, CO ⇌ COC(O)C1C=C(F)C1: addition of methanol to the carbonyl group | -14.2
O=[N+]([O-])C=CCCl + water, O ⇌ O=[N+]([O-])C(O)CCCl: addition of water to the C=C bond | -16.2
O=[N+]([O-])C=CCCl + 1,3-butadiene, C=CC=C ⇌ O=[N+]([O-])C1CC=CCC1CCl: Diels-Alder reaction with 1,3-butadiene | -44.6
O=[N+]([O-])C=CCCl + 3 hydrogen, [H][H] ⇌ NC=CCCl + 2 water, O: reduction of the nitro group with hydrogen | -112.1
O=[N+]([O-])C=CCCl + water, O ⇌ O=[N+]([O-])CC(O)CCl: addition of water to the C=C bond | -13.8
C#CCCC(C)C(C)=O + chlorine, ClCl ⇌ C#CC(Cl)CC(C)C(C)=O + hydrogen chloride, Cl: chlorination of a saturated carbon | -26.1
C#CCCC(C)C(C)=O + hydrogen cyanide, C#N ⇌ C#CCCC(C)C(C)(O)C#N: addition of hydrogen cyanide to the carbonyl group | -9.3
C#CCCC(C)C(C)=O + methylamine, CN ⇌ C#CCCC(C)C(C)=NC + water, O: imine formation with methylamine | -0.2
C#CCCC(C)C(C)=O + chlorine, ClCl ⇌ C#CCC(Cl)C(C)C(C)=O + hydrogen chloride, Cl: chlorination of a saturated carbon | -29.3
Nc1ccc(Br)nc1 + chlorine, ClCl ⇌ Nc1cnc(Br)c(Cl)c1 + hydrogen chloride, Cl: chlorination of the aromatic ring | -26.8
Nc1ccc(Br)nc1 + nitric acid, O[N+](=O)[O-] ⇌ Nc1cnc(Br)cc1[N+](=O)[O-] + water, O: nitration of the aromatic ring with nitric acid | -28.8
Nc1ccc(Br)nc1 + chlorine, ClCl ⇌ Nc1ccc(Br)nc1Cl + hydrogen chloride, Cl: chlorination of the aromatic ring | -31.6
Nc1ccc(Br)nc1 + nitric acid, O[N+](=O)[O-] ⇌ Nc1cnc(Br)c([N+](=O)[O-])c1 + water, O: nitration of the aromatic ring with nitric acid | -22.2